**Acidities (calculated, isolated molecules, 298.15 K, ±0.5 kcal/mol)**

COCOC(=O)C(N)C1CC1

ion formed	atom	deprotonation enthalpy (kcal/mol)
COCOC(=O)[C-](N)C1CC1	C	363.8
COCOC(=O)C([NH-])C1CC1	N	383.8

NC(=O)CCc1cccc(O)c1

ion formed	atom	deprotonation enthalpy (kcal/mol)
NC(=O)CCc1cccc([O-])c1	O	341.5
[NH-]C(=O)CCc1cccc(O)c1	N	354.9
NC(=O)[CH-]Cc1cccc(O)c1	C	367.3

CC1(S(N)(=O)=O)CCCOC1

ion formed	atom	deprotonation enthalpy (kcal/mol)
CC1(S([NH-])(=O)=O)CCCOC1	N	342.0